Bond lengths and angles of CC(=[N+]=[N-])[S@@](C)=O, calculated (isolated molecules, atoms numbered as in the SMILES, hydrogens last)

bond: length (Å)
C1-C2: 1.501
C2=N3: 1.301
N3=N4: 1.137
C2-S5: 1.765
S5-C6: 1.797
S5=O7: 1.480
C1-H8: 1.089
C1-H9: 1.088
C1-H10: 1.090
C6-H11: 1.088
C6-H12: 1.087
C6-H13: 1.088

angle: value (degrees)
C1-C2-N3: 120.7
C1-C2-S5: 122.8
N3-C2-S5: 114.3
C2-N3-N4: 178.5
C2-S5-C6: 96.6
C2-S5-O7: 108.2
C6-S5-O7: 105.0